# Enthalpies of isomers (calculated, gas phase, 298.15 K)

## C13H20N2O3 (±0.8 kcal/mol)

isomer: relative enthalpy (kcal/mol)
- C=C[C@@]1(C(N)=O)C[C@@H]2C[C@@H](C(C)=O)O[C@]2(CN)C1: 0.0
- NCc1cc[nH]c1C(=O)OC1CCCOCCC1: 6.0
- O=C([C@@H]1C[C@@H]2CCC[C@@H]2CCN1)[C@@H]1CN1C(=O)O: 16.4
- COC(=O)c1cccc(OCCCN)c1N(C)C: 22.0
- CC(=O)N(C(C)C)[C@@H](CO)c1ccccc1NO: 31.0
- CC(=O)[C@@H](Oc1cc2c(o1)CCCCN2)N(C)C: 37.2
- OC[C@@H]1Cc2[nH]ccc2CCC[C@@H]1[C@@H](O)/C=N\O: 44.9
- C#C[C@@H]1CC[C@@H](OC[C@@H]2CCCC[C@H]2[N+](=O)[O-])N1: 99.9

## C13H17NO2 (±0.3 kcal/mol)

- COC(=O)[C@H]1CC[C@H](c2ccncc2)CC1: 0.0
- COC(=O)[C@H]1CC[C@@H](c2ccncc2)CC1: 0.3

## C7H12N2O (±0.5 kcal/mol)

- CC(=O)N[C@@H](C)CCC#N: 0.0
- CC(=O)NCC[C@@H](C)C#N: 1.9
- C=CCCC(=N)NC(C)=O: 15.6
- N=C(CC1CCC1)C(N)=O: 21.0
- CC(=O)NC(=N)CC1CC1: 21.1
- CC(C)/C(CCC#N)=N/O: 47.1